# Electron affinities of radicals, calculated (isolated molecules, 298.15 K, machine-learned potential, ±2 kJ/mol)

radical: anion, electron affinity (kJ/mol)
C=C[C](O)C(=O)OCO: C=C[C-](O)C(=O)OCO, 168
C=CCC(CCl)=N[O]: C=CCC(CCl)=N[O-], 205
C=CC([O])C(=O)OCO: C=CC([O-])C(=O)OCO, 262